Calculated reaction energies (gas phase, 298.15 K, ±0.9 kcal/mol)

{"reaction": "C[Si](C)(C)c1cc(NO)c(NC(=O)c2ccccc2)o1 + methane, C -> C[Si](C)(C)c1cc(NO)c(NC=O)o1 + toluene, Cc1ccccc1", "type": "exchange of groups with methane", "delta_h_kcal_per_mol": 9.0}
{"reaction": "C[Si](C)(C)c1cc(NO)c(NC(=O)c2ccccc2)o1 + water, O -> C[Si](C)(C)c1cc(NO)c(N)o1 + benzoic acid, O=C(O)c1ccccc1", "type": "hydrolysis of the C(=O)-N bond", "delta_h_kcal_per_mol": 2.6}
{"reaction": "C[Si](C)(C)c1cc(NO)c(NC(=O)c2ccccc2)o1 + chlorine, ClCl -> C[Si](C)(C)c1cc(NO)c(NC(=O)c2ccccc2Cl)o1 + hydrogen chloride, Cl", "type": "chlorination of the aromatic ring", "delta_h_kcal_per_mol": -26.9}
{"reaction": "C[Si](C)(C)c1cc(NO)c(NC(=O)c2ccccc2)o1 + chlorine, ClCl -> C[Si](C)(CCl)c1cc(NO)c(NC(=O)c2ccccc2)o1 + hydrogen chloride, Cl", "type": "chlorination of a saturated carbon", "delta_h_kcal_per_mol": -25.5}
{"reaction": "C[Si](C)(C)c1cc(NO)c(NC(=O)c2ccccc2)o1 + nitric acid, O[N+](=O)[O-] -> C[Si](C)(C)c1cc(NO)c(NC(=O)c2ccc([N+](=O)[O-])cc2)o1 + water, O", "type": "nitration of the aromatic ring with nitric acid", "delta_h_kcal_per_mol": -29.1}
{"reaction": "C[Si](C)(C)c1cc(NO)c(NC(=O)c2ccccc2)o1 + nitric acid, O[N+](=O)[O-] -> C[Si](C)(C)c1cc(NO)c(NC(=O)c2cccc([N+](=O)[O-])c2)o1 + water, O", "type": "nitration of the aromatic ring with nitric acid", "delta_h_kcal_per_mol": -29.4}
{"reaction": "C[Si](C)(C)c1cc(NO)c(NC(=O)c2ccccc2)o1 + chlorine, ClCl -> C[Si](C)(C)c1cc(NO)c(NC(=O)c2cccc(Cl)c2)o1 + hydrogen chloride, Cl", "type": "chlorination of the aromatic ring", "delta_h_kcal_per_mol": -28.8}
{"reaction": "FC(F)(F)c1ccc(CC(Br)Br)cc1 + hydrogen chloride, Cl -> FC(F)(F)c1ccc(CC(Cl)Br)cc1 + hydrogen bromide, Br", "type": "exchange of bromine for chlorine", "delta_h_kcal_per_mol": 1.7}
{"reaction": "FC(F)(F)c1ccc(CC(Br)Br)cc1 + chlorine, ClCl -> FC(F)(F)c1ccc(CC(Br)Br)cc1Cl + hydrogen chloride, Cl", "type": "chlorination of the aromatic ring", "delta_h_kcal_per_mol": -26.0}
{"reaction": "FC(F)(F)c1ccc(CC(Br)Br)cc1 + nitric acid, O[N+](=O)[O-] -> O=[N+]([O-])c1cc(C(F)(F)F)ccc1CC(Br)Br + water, O", "type": "nitration of the aromatic ring with nitric acid", "delta_h_kcal_per_mol": -26.3}
{"reaction": "FC(F)(F)c1ccc(CC(Br)Br)cc1 -> FC(F)(F)c1ccc(C=CBr)cc1 + hydrogen bromide, Br", "type": "loss of hydrogen bromide", "delta_h_kcal_per_mol": 13.3}
{"reaction": "FC(F)(F)c1ccc(CC(Br)Br)cc1 + chlorine, ClCl -> FC(F)(F)c1ccc(C(Cl)C(Br)Br)cc1 + hydrogen chloride, Cl", "type": "chlorination of a saturated carbon", "delta_h_kcal_per_mol": -25.9}
{"reaction": "FC(F)(F)c1ccc(CC(Br)Br)cc1 + nitric acid, O[N+](=O)[O-] -> O=[N+]([O-])c1cc(CC(Br)Br)ccc1C(F)(F)F + water, O", "type": "nitration of the aromatic ring with nitric acid", "delta_h_kcal_per_mol": -21.6}
{"reaction": "FC(F)(F)c1ccc(CC(Br)Br)cc1 + methane, C -> BrCBr + CCc1ccc(C(F)(F)F)cc1", "type": "exchange of groups with methane", "delta_h_kcal_per_mol": 6.0}
{"reaction": "FC(F)(F)c1ccc(CC(Br)Br)cc1 + methane, C -> Cc1ccc(CC(Br)Br)cc1 + fluoroform, FC(F)F", "type": "exchange of groups with methane", "delta_h_kcal_per_mol": 5.0}